Computed enthalpies of homolysis (gas phase, 298.15 K, some bonds left out, ±0.5 kcal/mol):

C#CC1CN(OC)CCO1:

bond: radicals formed | enthalpy of homolysis (kcal/mol)
- C-H: [C]#CC1CN(OC)CCO1 + [H] | 133.5
- C-C: [C]#C + CON1C[CH]OCC1 | 120.2
- C-H: C#CC1CN(OC)C[CH]O1 + [H] | 97.5
- C-H: C#CC1CN(O[CH2])CCO1 + [H] | 96.8
- C-H: C#CC1[CH]N(OC)CCO1 + [H] | 96.5
- C-H: C#CC1CN(OC)[CH]CO1 + [H] | 96.4
- C-H: C#C[C]1CN(OC)CCO1 + [H] | 86.4
- N-O: C#CC1C[N]CCO1 + C[O] | 55.1
- C-O: C#CC1CN([O])CCO1 + [CH3] | 54.9

C#CC1CN(S(C)(=O)=O)CCO1:

- C-H: [C]#CC1CN(S(C)(=O)=O)CCO1 + [H] | 133.7
- C-C: [C]#C + CS(=O)(=O)N1C[CH]OCC1 | 120.9
- C-H: C#CC1CN(S([CH2])(=O)=O)CCO1 + [H] | 103.6
- C-H: C#CC1CN(S(C)(=O)=O)C[CH]O1 + [H] | 98.2
- C-H: C#CC1[CH]N(S(C)(=O)=O)CCO1 + [H] | 96.2
- C-H: C#CC1CN(S(C)(=O)=O)[CH]CO1 + [H] | 95.7
- C-H: C#C[C]1CN(S(C)(=O)=O)CCO1 + [H] | 87.7
- C-S: C#CC1CN([S](=O)=O)CCO1 + [CH3] | 74.2
- N-S: C#CC1C[N]CCO1 + C[S](=O)=O | 71.7

C#CC1CN(c2ccccc2)CCO1:

- C-H: [C]#CC1CN(c2ccccc2)CCO1 + [H] | 133.4
- C-C: [C]#C + [CH]1CN(c2ccccc2)CCO1 | 120.7
- C-H: C#CC1CN(c2cc[c]cc2)CCO1 + [H] | 113.5
- C-H: C#CC1CN(c2c[c]ccc2)CCO1 + [H] | 112.4
- C-H: C#CC1CN(c2[c]cccc2)CCO1 + [H] | 111.4
- C-H: C#CC1CN(c2ccccc2)C[CH]O1 + [H] | 97.5
- C-N: C#CC1C[N]CCO1 + [c]1ccccc1 | 95.5
- C-H: C#CC1[CH]N(c2ccccc2)CCO1 + [H] | 93.7
- C-H: C#CC1CN(c2ccccc2)[CH]CO1 + [H] | 91.6
- C-H: C#C[C]1CN(c2ccccc2)CCO1 + [H] | 86.8

C#CN1CCOC(Br)C1:

- C-H: [C]#CN1CCOC(Br)C1 + [H] | 115.0
- C-N: [C]#C + BrC1C[N]CCO1 | 114.3
- C-H: C#CN1C[CH]OC(Br)C1 + [H] | 99.2
- C-H: C#CN1CCO[C](Br)C1 + [H] | 98.1
- C-H: C#CN1[CH]COC(Br)C1 + [H] | 94.3
- C-Br: C#CN1C[CH]OCC1 + [Br] | 69.9

C#CN1CCOC(C#N)C1:

- C-H: [C]#CN1CCOC(C#N)C1 + [H] | 115.7
- C-N: [C]#C + N#CC1C[N]CCO1 | 113.8
- C-C: C#CN1C[CH]OCC1 + [C]#N | 113.6
- C-H: C#CN1C[CH]OC(C#N)C1 + [H] | 98.2
- C-H: C#CN1[CH]COC(C#N)C1 + [H] | 94.3
- C-H: C#CN1[CH]C(C#N)OCC1 + [H] | 93.4
- C-H: C#CN1CCO[C](C#N)C1 + [H] | 88.7

C#CN1CCOC(C(=O)O)C1:

- C-H: [C]#CN1CCOC(C(=O)O)C1 + [H] | 115.9
- C-N: [C]#C + O=C(O)C1C[N]CCO1 | 114.4
- O-H: C#CN1CCOC(C([O])=O)C1 + [H] | 111.2
- C-O: C#CN1CCOC([C]=O)C1 + [OH] | 110.0
- C-H: C#CN1C[CH]OC(C(=O)O)C1 + [H] | 99.0
- C-H: C#CN1[CH]C(C(=O)O)OCC1 + [H] | 94.7
- C-H: C#CN1[CH]COC(C(=O)O)C1 + [H] | 94.5
- C-H: C#CN1CCO[C](C(=O)O)C1 + [H] | 88.9
- C-C: C#CN1C[CH]OCC1 + O=[C]O | 88.5